Conformers, computed (isolated molecules, atoms numbered as in the SMILES, hydrogens last, from a machine-learned potential, ±0.4 kJ/mol):

CSc1ccc(NC(C)=O)cc1

| conformer | shape | relative energy (kJ/mol) |
| --- | --- | --- |
| 1 | C1-S2-C3-C4 131°; C5-C6-N7-C8 -176°; C6-N7-C8-C9 176° | 0.0 |
| 2 | C1-S2-C3-C4 -112°; C5-C6-N7-C8 -4°; C6-N7-C8-C9 -175° | 0.1 |
| 3 | C1-S2-C3-C4 49°; C5-C6-N7-C8 134°; C6-N7-C8-C9 3° | 10.4 |
| 4 | C1-S2-C3-C4 96°; C5-C6-N7-C8 -136°; C6-N7-C8-C9 -2° | 10.7 |

CSc1ccc(Oc2ccccc2)cc1

| conformer | shape | relative energy (kJ/mol) |
| --- | --- | --- |
| 1 | C1-S2-C3-C4 179°; C5-C6-O7-C8 -56°; C6-O7-C8-C9 158° | 0.0 |
| 2 | C1-S2-C3-C4 179°; C5-C6-O7-C8 48°; C6-O7-C8-C9 32° | 0.1 |
| 3 | C1-S2-C3-C4 1°; C5-C6-O7-C8 39°; C6-O7-C8-C9 41° | 0.4 |
| 4 | C1-S2-C3-C4 100°; C5-C6-O7-C8 34°; C6-O7-C8-C9 47° | 1.7 |
| 5 | C1-S2-C3-C4 71°; C5-C6-O7-C8 37°; C6-O7-C8-C9 43° | 1.9 |

CSc1ccc(S)cc1

| conformer | shape | relative energy (kJ/mol) |
| --- | --- | --- |
| 1 | C1-S2-C3-C4 61°; C5-C6-S7-H15 178° | 0.0 |
| 2 | C1-S2-C3-C4 131°; C5-C6-S7-H15 7° | 0.1 |
| 3 | C1-S2-C3-C4 127°; C5-C6-S7-H15 -179° | 0.2 |

C[Si](C)(C)c1ccc(-c2ccc(N)cc2)cc1

| conformer | shape | relative energy (kJ/mol) |
| --- | --- | --- |
| 1 | C1-Si2-C5-C6 -177°; C7-C8-C9-C10 144°; C11-C12-N13-H31 -156° | 0.0 |
| 2 | C1-Si2-C5-C6 143°; C7-C8-C9-C10 -142°; C11-C12-N13-H31 -157° | 0.4 |

Cc1ccc(-c2ccc(C(C)C)cc2)cc1

| conformer | shape | relative energy (kJ/mol) |
| --- | --- | --- |
| 1 | C4-C5-C6-C7 36°; C8-C9-C10-C11 -125° | 0.0 |
| 2 | C4-C5-C6-C7 141°; C8-C9-C10-C11 107° | 0.1 |

Cc1ccc(-c2ccc([C@@H]3CO3)cc2)cc1

| conformer | shape | relative energy (kJ/mol) |
| --- | --- | --- |
| 1 | C4-C5-C6-C7 39°; C8-C9-C10-C11 47° | 0.0 |
| 2 | C4-C5-C6-C7 142°; C8-C9-C10-C11 49° | 0.0 |